# Conformers (calculated, gas phase, atoms numbered as in the SMILES, hydrogens last, machine-learned potential, ±0.4 kJ/mol)

## CO[C@H](CO)[C@@H]1Cc2cccc(C(N)=O)c2N1

conformer	shape	relative energy (kJ/mol)
1	C1-O2-C3-C4 -53°; O2-C3-C4-O5 -49°; C3-C4-O5-H24 -48°; O2-C3-C6-C7 -171°; C11-C12-C13-N14 -18°; hydrogen bond N17-H···O15 2.11 Å	0.00
2	C1-O2-C3-C4 -160°; O2-C3-C4-O5 59°; C3-C4-O5-H24 -52°; O2-C3-C6-C7 177°; C11-C12-C13-N14 2°; hydrogen bond N17-H···O15 2.06 Å	0.10
3	C1-O2-C3-C4 -154°; O2-C3-C4-O5 62°; C3-C4-O5-H24 -55°; O2-C3-C6-C7 -173°; C11-C12-C13-N14 -15°; hydrogen bond N17-H···O15 2.09 Å	2.25
4	C1-O2-C3-C4 -83°; O2-C3-C4-O5 158°; C3-C4-O5-H24 51°; O2-C3-C6-C7 -74°; C11-C12-C13-N14 -18°; hydrogen bond N17-H···O15 2.08 Å	4.66
5	C1-O2-C3-C4 -82°; O2-C3-C4-O5 -61°; C3-C4-O5-H24 50°; O2-C3-C6-C7 -67°; C11-C12-C13-N14 -163°	6.57

## CO[C@H](CO)[C@@H]1O[C@H](Cl)[C@H](C)[C@H]1Br

conformer	shape	relative energy (kJ/mol)
1	C1-O2-C3-C4 -147°; O2-C3-C4-O5 57°; C3-C4-O5-H20 -50°; O2-C3-C6-O7 -60°; hydrogen bond O5-H···O2 2.23 Å	0.00
2	C1-O2-C3-C4 -55°; O2-C3-C4-O5 -45°; C3-C4-O5-H20 -45°; O2-C3-C6-O7 73°; hydrogen bond O5-H···O7 2.04 Å	2.38
3	C1-O2-C3-C4 -127°; O2-C3-C4-O5 60°; C3-C4-O5-H20 -63°; O2-C3-C6-O7 70°	5.85
4	C1-O2-C3-C4 -77°; O2-C3-C4-O5 -45°; C3-C4-O5-H20 34°; O2-C3-C6-O7 -161°; hydrogen bond O5-H···O2 2.16 Å	6.60
5	C1-O2-C3-C4 -156°; O2-C3-C4-O5 60°; C3-C4-O5-H20 -53°; O2-C3-C6-O7 177°	7.20

## CO[C@H](CO)Nc1nnc(OC(F)(F)F)o1

conformer	shape	relative energy (kJ/mol)
1	C1-O2-C3-C4 -177°; O2-C3-C4-O5 -67°; C3-C4-O5-H23 63°; O2-C3-N6-C7 -105°; C3-N6-C7-N8 8°	0.00
2	C1-O2-C3-C4 -176°; O2-C3-C4-O5 -66°; C3-C4-O5-H23 63°; O2-C3-N6-C7 -101°; C3-N6-C7-N8 4°	2.07
3	C1-O2-C3-C4 -174°; O2-C3-C4-O5 -64°; C3-C4-O5-H23 63°; O2-C3-N6-C7 -79°; C3-N6-C7-N8 149°	6.52
4	C1-O2-C3-C4 -176°; O2-C3-C4-O5 -67°; C3-C4-O5-H23 62°; O2-C3-N6-C7 -126°; C3-N6-C7-N8 -146°	7.59
5	C1-O2-C3-C4 -92°; O2-C3-C4-O5 -62°; C3-C4-O5-H23 59°; O2-C3-N6-C7 -57°; C3-N6-C7-N8 148°	8.97